Computed effects of one substituent (isolated molecules, 298.15 K, machine-learned potential, ±0.02 eV):

Bond dissociation enthalpy

{"substituent": "phosphonooxy", "molecule": "N#CCCCCOP(=O)(O)O", "product": "N#CC[CH]CCOP(=O)(O)O + [H]", "bond_dissociation_enthalpy_ev": 4.249}
{"substituent": "benzyl", "molecule": "N#CCCCCCc1ccccc1", "product": "N#CC[CH]CCCc1ccccc1 + [H]", "bond_dissociation_enthalpy_ev": 4.326}
{"substituent": "methylsulfonyl", "molecule": "CS(=O)(=O)CCCCC#N", "product": "CS(=O)(=O)CC[CH]CC#N + [H]", "bond_dissociation_enthalpy_ev": 4.333}
{"substituent": "hydroxymethyl", "molecule": "N#CCCCCCO", "product": "N#CC[CH]CCCO + [H]", "bond_dissociation_enthalpy_ev": 4.337}
{"substituent": "vinyl", "molecule": "C=CCCCCC#N", "product": "C=CCC[CH]CC#N + [H]", "bond_dissociation_enthalpy_ev": 4.344}
{"substituent": "nitro", "molecule": "N#CCCCC[N+](=O)[O-]", "product": "N#CC[CH]CC[N+](=O)[O-] + [H]", "bond_dissociation_enthalpy_ev": 4.347}
{"substituent": "H", "molecule": "CCCCC#N", "product": "CC[CH]CC#N + [H]", "bond_dissociation_enthalpy_ev": 4.350}
{"substituent": "ethynyl", "molecule": "C#CCCCCC#N", "product": "C#CCC[CH]CC#N + [H]", "bond_dissociation_enthalpy_ev": 4.359}

Deprotonation enthalpy

{"substituent": "nitro", "molecule": "O=[N+]([O-])c1cccc(S(=O)(=O)NCC(F)(F)F)c1", "product": "O=[N+]([O-])c1cccc(S(=O)(=O)[N-]CC(F)(F)F)c1", "deprotonation_enthalpy_ev": 14.086}
{"substituent": "cyano", "molecule": "N#Cc1cccc(S(=O)(=O)NCC(F)(F)F)c1", "product": "N#Cc1cccc(S(=O)(=O)[N-]CC(F)(F)F)c1", "deprotonation_enthalpy_ev": 14.093}
{"substituent": "acetyl", "molecule": "CC(=O)c1cccc(S(=O)(=O)NCC(F)(F)F)c1", "product": "CC(=O)c1cccc(S(=O)(=O)[N-]CC(F)(F)F)c1", "deprotonation_enthalpy_ev": 14.223}
{"substituent": "mercapto", "molecule": "O=S(=O)(NCC(F)(F)F)c1cccc(S)c1", "product": "O=S(=O)([N-]CC(F)(F)F)c1cccc(S)c1", "deprotonation_enthalpy_ev": 14.333}
{"substituent": "ethynyl", "molecule": "C#Cc1cccc(S(=O)(=O)NCC(F)(F)F)c1", "product": "C#Cc1cccc(S(=O)(=O)[N-]CC(F)(F)F)c1", "deprotonation_enthalpy_ev": 14.333}
{"substituent": "hydroxymethyl", "molecule": "O=S(=O)(NCC(F)(F)F)c1cccc(CO)c1", "product": "O=S(=O)([N-]CC(F)(F)F)c1cccc(CO)c1", "deprotonation_enthalpy_ev": 14.354}
{"substituent": "H", "molecule": "O=S(=O)(NCC(F)(F)F)c1ccccc1", "product": "O=S(=O)([N-]CC(F)(F)F)c1ccccc1", "deprotonation_enthalpy_ev": 14.440}
{"substituent": "dimethylamino", "molecule": "CN(C)c1cccc(S(=O)(=O)NCC(F)(F)F)c1", "product": "CN(C)c1cccc(S(=O)(=O)[N-]CC(F)(F)F)c1", "deprotonation_enthalpy_ev": 14.533}

Esterification with methanol with CO

{"substituent": "carboxy", "molecule": "CCN(C(=O)O)C(=O)O", "product": "CCN(C(=O)O)C(=O)OC + O", "reaction_enthalpy_ev": -0.217}
{"substituent": "2-hydroxyethyl", "molecule": "CCN(CCO)C(=O)O", "product": "CCN(CCO)C(=O)OC + O", "reaction_enthalpy_ev": -0.182}
{"substituent": "H", "molecule": "CCNC(=O)O", "product": "CCNC(=O)OC + O", "reaction_enthalpy_ev": -0.177}
{"substituent": "tert-butyl", "molecule": "CCN(C(=O)O)C(C)(C)C", "product": "CCN(C(=O)OC)C(C)(C)C + O", "reaction_enthalpy_ev": -0.167}
{"substituent": "4-chlorophenyl", "molecule": "CCN(C(=O)O)c1ccc(Cl)cc1", "product": "CCN(C(=O)OC)c1ccc(Cl)cc1 + O", "reaction_enthalpy_ev": -0.165}
{"substituent": "4-fluorophenyl", "molecule": "CCN(C(=O)O)c1ccc(F)cc1", "product": "CCN(C(=O)OC)c1ccc(F)cc1 + O", "reaction_enthalpy_ev": -0.157}
{"substituent": "4-methylphenyl", "molecule": "CCN(C(=O)O)c1ccc(C)cc1", "product": "CCN(C(=O)OC)c1ccc(C)cc1 + O", "reaction_enthalpy_ev": -0.156}